# Calculated deprotonation enthalpies (isolated molecules, 298.15 K, from a machine-learned potential, ±0.4 kcal/mol)

## NCc1conn1

{"ion_formed": "[NH-]Cc1conn1", "atom": "N", "deprotonation_enthalpy_kcal_per_mol": 381.6}

## C#Cc1ccc(O)s1

{"ion_formed": "C#Cc1ccc([O-])s1", "atom": "O", "deprotonation_enthalpy_kcal_per_mol": 328.8}